Tautomers, computed (gas phase, 298.15 K, ±1.9 kJ/mol)

tautomer A: tautomer B; ΔH (A to B) (kJ/mol); ΔG (A to B) (kJ/mol); B at equilibrium (%)
CC(=O)OC1CCCCO1: C=C(O)OC1CCCCO1; 102.2; 106.8; <1